# Proton affinities, calculated (gas phase, 298.15 K, machine-learned potential, ±0.6 kcal/mol)

## CC(=O)Nc1c[nH]c2cc(C)ccc12

ion formed: atom | proton affinity (kcal/mol)
CC(=[OH+])Nc1c[nH]c2cc(C)ccc12: O | 220.6

## CN(C)c1cccc(N(C)C)c1

CN(C)c1cccc([NH+](C)C)c1: N | 231.6

## Cc1ccc2c(C(=O)O)c[nH]c2c1

Cc1ccc2c(C(O)=[OH+])c[nH]c2c1: O | 210.2

## COc1ccc(C(C)C=O)cc1

COc1ccc(C(C)C=[OH+])cc1: O | 200.3
C[OH+]c1ccc(C(C)C=O)cc1: O | 187.8